Reaction energies (computed, isolated molecules, 298.15 K, ±2 kJ/mol)

reaction: type; heat of reaction (kJ/mol); ΔG (kJ/mol)
C#CCNCO + ClCl ⇌ C#CCNC(O)Cl + Cl: chlorination of a saturated carbon; -143.3; -141.8
C#CCNCO ⇌ C#CCNC=O + [H][H]: loss of hydrogen from the alcohol; 11.4; -27.2
C#CCNCO + [H][H] ⇌ C=CCNCO: hydrogenation of the C#C bond to C=C; -170.7; -133.1
C#CCNCO + C ⇌ C#C + CCNCO: exchange of groups with methane; 24.8; 23.6
C#CCNCOC + ClCl ⇌ C#CCNCOCCl + Cl: chlorination of a saturated carbon; -136.2; -132.9
C#CCNCOC + ClCl ⇌ C#CCNC(Cl)OC + Cl: chlorination of a saturated carbon; -147.9; -145.5
C#CCNCOC + [H][H] ⇌ C=CCNCOC: hydrogenation of the C#C bond to C=C; -175.2; -138.1
C#CCNCOC + C ⇌ C#CC + CNCOC: exchange of groups with methane; 6.7; 2.0
C#CCNCOC(C)=O + C ⇌ C#CC + CNCOC(C)=O: exchange of groups with methane; 5.2; -1.0
C#CCNCOC(C)=O + ClCl ⇌ C#CCNC(Cl)OC(C)=O + Cl: chlorination of a saturated carbon; -123.5; -122.4
C#CCNCOC(C)=O + [H][H] ⇌ C=CCNCOC(C)=O: hydrogenation of the C#C bond to C=C; -173.2; -136.1
C#CCNCOC(C)=O + O ⇌ C#CCNCO + CC(=O)O: hydrolysis of the C(=O)-O bond; 15.8; 10.1
C#CCNCS + ClCl ⇌ C#CCNC(S)Cl + Cl: chlorination of a saturated carbon; -127.0; -125.2
C#CCNCS + [H][H] ⇌ C=CCNCS: hydrogenation of the C#C bond to C=C; -175.6; -138.6
C#CCNCS + C ⇌ C#C + CCNCS: exchange of groups with methane; 20.5; 19.7
C#CCNCS + ClCl ⇌ C#CC(Cl)NCS + Cl: chlorination of a saturated carbon; -126.8; -124.9
C#CCNCS(C)(=O)=O + ClCl ⇌ C#CCNCS(=O)(=O)CCl + Cl: chlorination of a saturated carbon; -97.7; -94.6
C#CCNCS(C)(=O)=O + C ⇌ C#CC + CNCS(C)(=O)=O: exchange of groups with methane; 8.7; 3.1
C#CCNCS(C)(=O)=O + [H][H] ⇌ C=CCNCS(C)(=O)=O: hydrogenation of the C#C bond to C=C; -173.5; -136.3
C#CCNCS(C)(=O)=O + C ⇌ C#C + CCNCS(C)(=O)=O: exchange of groups with methane; 21.5; 20.5
C#CCNCSC + OO ⇌ C#CCNCS(C)=O + O: oxidation of the sulfur atom with hydrogen peroxide; -217.2; -210.8
C#CCNCSC + ClCl ⇌ C#CC(Cl)NCSC + Cl: chlorination of a saturated carbon; -130.6; -128.3
C#CCNCSC + ClCl ⇌ C#CCNC(Cl)SC + Cl: chlorination of a saturated carbon; -131.3; -128.9
C#CCNCSC + [H][H] ⇌ C=CCNCSC: hydrogenation of the C#C bond to C=C; -173.6; -136.7
C1CC1CNCC1CC1 + ClCl ⇌ ClC1(CNCC2CC2)CC1 + Cl: chlorination of a saturated carbon; -126.7; -122.8
C1CC1CNCC1CC1 + C ⇌ CC1CC1 + CNCC1CC1: exchange of groups with methane; 21.2; 13.0
C1CC1CNCC1CC1 + [H][H] ⇌ CCCCNCC1CC1: opening of the three-membered ring with hydrogen; -148.8; -117.2
C1CC1CNCC1CC1 + ClCl ⇌ ClC(NCC1CC1)C1CC1 + Cl: chlorination of a saturated carbon; -152.6; -149.8
C=CCNCC#N + Cl ⇌ CC(Cl)CNCC#N: addition of hydrogen chloride to the C=C bond; -75.8; -30.8
C=CCNCC#N + Cl ⇌ N#CCNCCCCl: addition of hydrogen chloride to the C=C bond; -59.4; -16.3
C=CCNCC#N + ClCl ⇌ C=CC(Cl)NCC#N + Cl: chlorination of a saturated carbon; -135.7; -132.9
C=CCNCC#N + Br ⇌ CC(Br)CNCC#N: addition of hydrogen bromide to the C=C bond; -80.9; -35.3
C=CCNCC(=O)OC + Br ⇌ COC(=O)CNCCCBr: addition of hydrogen bromide to the C=C bond; -72.6; -26.9
C=CCNCC(=O)OC + Cl ⇌ COC(=O)CNCC(C)Cl: addition of hydrogen chloride to the C=C bond; -77.2; -30.7
C=CCNCC(=O)OC + ClCl ⇌ C=CCNC(Cl)C(=O)OC + Cl: chlorination of a saturated carbon; -132.0; -129.3
C=CCNCC(=O)OC + C=CC=C ⇌ COC(=O)CNCC1CC=CCC1: Diels-Alder reaction with 1,3-butadiene; -167.1; -103.6
C=CCNCC(C)(C)C + Br ⇌ CC(Br)CNCC(C)(C)C: addition of hydrogen bromide to the C=C bond; -83.0; -35.1
C=CCNCC(C)(C)C + Br ⇌ CC(C)(C)CNCCCBr: addition of hydrogen bromide to the C=C bond; -71.3; -22.8
C=CCNCC(C)(C)C + C ⇌ C=CC + CNCC(C)(C)C: exchange of groups with methane; 16.9; 9.1
C=CCNCC(C)(C)C + O ⇌ CC(C)(C)CNCCCO: addition of water to the C=C bond; -48.2; 3.6
C=CCNCC(C)=O + ClCl ⇌ C=CCNC(Cl)C(C)=O + Cl: chlorination of a saturated carbon; -140.3; -136.4
C=CCNCC(C)=O + Br ⇌ CC(=O)CNCCCBr: addition of hydrogen bromide to the C=C bond; -74.4; -28.3
C=CCNCC(C)=O + [H][H] ⇌ CCCNCC(C)=O: hydrogenation of the C=C bond; -124.9; -88.4
C=CCNCC(C)=O + O ⇌ C=CCNCC(C)(O)O: hydration of the carbonyl group; -35.2; 16.4
C=CCNCC(F)(F)F + C ⇌ C=CCNCC + FC(F)F: exchange of groups with methane; 34.7; 25.6
C=CCNCC(F)(F)F + O ⇌ CC(O)CNCC(F)(F)F: addition of water to the C=C bond; -58.9; -11.1
C=CCNCC(F)(F)F + C ⇌ C=CCNC + CC(F)(F)F: exchange of groups with methane; 8.0; 0.5
C=CCNCC(F)(F)F + O ⇌ OCCCNCC(F)(F)F: addition of water to the C=C bond; -34.8; 11.5